Computed deprotonation enthalpies of COCC(Br)CO (gas phase, 298.15 K, ±1.8 kJ/mol)

| ion formed | atom | deprotonation enthalpy (kJ/mol) |
| --- | --- | --- |
| COCC(Br)C[O-] | O | 1522.8 |